## Calculated bond strengths (gas phase, 298.15 K, ±1.8 kJ/mol)

### CCC#CCC=O

bond	radicals formed	bond dissociation enthalpy (kJ/mol)
C-C	[CH2]C#CCC + formyl radical ([CH]=O)	297
C-C	methyl radical ([CH3]) + [CH2]C#CCC=O	330
C-H	CCC#C[CH]C=O + hydrogen atom ([H])	342
C-H	C[CH]C#CCC=O + hydrogen atom ([H])	371
C-H	CCC#CC[C]=O + hydrogen atom ([H])	376
C-H	[CH2]CC#CCC=O + hydrogen atom ([H])	428
C-C	[C]#CCC + [CH2]C=O	486
C-C	ethyl radical ([CH2]C) + [C]#CCC=O	522

### CCC#CCCN

bond	radicals formed	bond dissociation enthalpy (kJ/mol)
C-C	[CH2]C#CCC + [CH2]N	300
C-C	methyl radical ([CH3]) + [CH2]C#CCCN	328
C-N	[CH2]CC#CCC + amino radical ([NH2])	365
C-H	C[CH]C#CCCN + hydrogen atom ([H])	370
C-H	CCC#C[CH]CN + hydrogen atom ([H])	373
C-H	CCC#CC[CH]N + hydrogen atom ([H])	388
N-H	CCC#CCC[NH] + hydrogen atom ([H])	420
C-H	[CH2]CC#CCCN + hydrogen atom ([H])	428
C-C	ethyl radical ([CH2]C) + [C]#CCCN	517
C-C	[C]#CCC + [CH2]CN	524